Geometry, calculated (gas phase, Å, at the energy minimum)

18
C5H9NO2Si
N -2.217 -1.999 0.264
H 1.494 -2.802 -0.032
H 1.331 0.674 -0.152
H -0.360 1.554 2.689
C 0.412 0.232 0.245
O -1.491 1.623 -0.117
H -1.103 0.613 -1.777
H 0.681 -0.294 1.164
C -1.337 -1.420 -0.216
H 0.533 -2.979 -2.254
C -0.203 2.175 1.807
O -0.478 -0.089 -2.008
H 2.297 -1.364 -1.799
C -0.530 1.373 0.581
C -0.160 -0.742 -0.791
H -0.840 3.051 1.859
H 0.847 2.467 1.799
Si 1.124 -2.074 -1.260
SMILES: CC(=O)C[C@@](O)([SiH3])C#N